# Geometry (computed, gas phase, Å, at the energy minimum)

## C[S@@](=O)[C@H]1CC[C@@H](O)C1=O, C6H10O3S

20
C6H10O3S
O -2.221 0.440 -0.324
C 0.309 1.220 1.108
S 1.249 0.493 -1.352
H -2.365 -0.865 1.221
C -1.624 -0.201 0.783
C -0.395 -0.984 0.329
H -1.540 0.690 -0.977
C 1.640 -1.106 -2.051
H 1.673 -0.505 0.764
O -0.027 0.937 -1.987
H -1.677 1.615 1.971
H 2.492 -1.527 -1.518
C -1.010 0.781 1.772
O -0.334 -2.154 0.049
H 0.108 2.035 0.412
H -0.805 0.263 2.712
C 0.798 -0.017 0.334
H 0.778 -1.763 -1.981
H 1.904 -0.917 -3.089
H 1.048 1.567 1.825

Rotational constants (GHz): 1.766, 1.013, 0.925

## CC(=O)[C@@H]1CCC[C@H](C(=O)O)O1, C8H12O4

24
C8H12O4
H -0.407 2.269 -0.242
C 0.015 1.001 -1.938
H 1.744 -0.322 -2.017
H -1.150 0.070 2.270
H -2.047 -0.270 -0.610
H -0.546 0.371 -2.634
H 0.449 1.813 -2.519
C -2.331 0.936 1.111
H 1.809 -0.535 2.098
C 1.707 -1.580 1.809
O 2.316 -2.376 -0.357
C 1.579 -1.694 0.317
C 0.493 -0.894 -0.385
H 1.748 0.814 -0.667
H 0.803 -1.958 2.285
C -1.440 0.416 -0.007
H 2.569 -2.152 2.137
O -0.366 -0.305 0.585
H -1.786 2.062 -1.320
H -0.086 -1.596 -0.996
O -1.954 0.603 2.351
C -0.931 1.553 -0.879
O -3.301 1.603 0.888
C 1.112 0.171 -1.281

Rotational constants (GHz): 1.563, 0.639, 0.481

## O=C(/C=C/CO)COC(F)(F)F, C6H7F3O3

19
C6H7F3O3
H 0.540 -1.651 -2.298
C 1.438 -2.291 0.678
C 0.244 -1.763 -1.257
F 0.416 -1.895 1.448
C -0.782 -0.685 -0.937
O -1.936 -0.899 -1.244
C -1.184 1.554 -0.066
H 0.744 0.702 -0.141
H -1.467 3.048 1.409
H 0.738 2.409 1.586
H -2.232 1.387 -0.292
C -0.826 2.871 0.538
O 0.537 3.012 0.868
F 1.326 -3.615 0.549
H -0.218 -2.739 -1.129
C -0.311 0.581 -0.338
F 2.565 -2.027 1.309
H -1.051 3.663 -0.178
O 1.459 -1.661 -0.505

Rotational constants (GHz): 1.385, 0.524, 0.422